Calculated interaction energies (isolated molecules, molecules kept rigid in the shapes that they have in contact, zero with the same shapes far apart, ±0.4 kJ/mol):

**N[C@@H]1CCCO1 and acetaldehyde, CC=O, O···C**

{"distance_angstrom": 2.45, "energy_kj_per_mol": -10.4}
{"distance_angstrom": 2.65, "energy_kj_per_mol": -19.5}
{"distance_angstrom": 2.85, "energy_kj_per_mol": -21.5}
{"distance_angstrom": 3.05, "energy_kj_per_mol": -20.4}
{"distance_angstrom": 3.25, "energy_kj_per_mol": -18.0}
{"distance_angstrom": 3.55, "energy_kj_per_mol": -14.0}
{"distance_angstrom": 3.85, "energy_kj_per_mol": -10.6}
{"distance_angstrom": 4.35, "energy_kj_per_mol": -6.6}
{"distance_angstrom": 4.85, "energy_kj_per_mol": -4.3}
{"distance_angstrom": 5.85, "energy_kj_per_mol": -2.0}
{"distance_angstrom": 6.85, "energy_kj_per_mol": -1.1}
{"distance_angstrom": 8.85, "energy_kj_per_mol": -0.4}

**C[C@@](N)(S)C#N and tetrahydrofuran, C1CCOC1, S···O**

{"distance_angstrom": 3.12, "energy_kj_per_mol": -24.6}
{"distance_angstrom": 3.32, "energy_kj_per_mol": -35.0}
{"distance_angstrom": 3.52, "energy_kj_per_mol": -37.4}
{"distance_angstrom": 3.72, "energy_kj_per_mol": -35.8}
{"distance_angstrom": 3.92, "energy_kj_per_mol": -32.2}
{"distance_angstrom": 4.22, "energy_kj_per_mol": -25.9}
{"distance_angstrom": 4.52, "energy_kj_per_mol": -20.0}
{"distance_angstrom": 5.02, "energy_kj_per_mol": -12.7}
{"distance_angstrom": 5.52, "energy_kj_per_mol": -8.0}
{"distance_angstrom": 6.52, "energy_kj_per_mol": -3.3}
{"distance_angstrom": 7.52, "energy_kj_per_mol": -1.5}
{"distance_angstrom": 9.52, "energy_kj_per_mol": -0.4}

**CO[C@@H]1C[C@@H]1Br and methyl formate, COC=O, C···C**

{"distance_angstrom": 3.10, "energy_kj_per_mol": -9.8}
{"distance_angstrom": 3.30, "energy_kj_per_mol": -17.4}
{"distance_angstrom": 3.50, "energy_kj_per_mol": -19.2}
{"distance_angstrom": 3.70, "energy_kj_per_mol": -18.1}
{"distance_angstrom": 3.90, "energy_kj_per_mol": -16.0}
{"distance_angstrom": 4.20, "energy_kj_per_mol": -12.5}
{"distance_angstrom": 4.50, "energy_kj_per_mol": -9.4}
{"distance_angstrom": 5.00, "energy_kj_per_mol": -5.8}
{"distance_angstrom": 5.50, "energy_kj_per_mol": -3.7}
{"distance_angstrom": 6.50, "energy_kj_per_mol": -1.7}
{"distance_angstrom": 7.50, "energy_kj_per_mol": -0.9}
{"distance_angstrom": 9.50, "energy_kj_per_mol": -0.3}

**C[C@@H]1CC[C@@H]1C and OC=O, C···H**

{"distance_angstrom": 1.91, "energy_kj_per_mol": -4.4}
{"distance_angstrom": 2.11, "energy_kj_per_mol": -11.7}
{"distance_angstrom": 2.31, "energy_kj_per_mol": -13.3}
{"distance_angstrom": 2.51, "energy_kj_per_mol": -12.4}
{"distance_angstrom": 2.71, "energy_kj_per_mol": -10.7}
{"distance_angstrom": 3.01, "energy_kj_per_mol": -7.9}
{"distance_angstrom": 3.31, "energy_kj_per_mol": -5.7}
{"distance_angstrom": 3.81, "energy_kj_per_mol": -3.2}
{"distance_angstrom": 4.31, "energy_kj_per_mol": -1.9}
{"distance_angstrom": 5.31, "energy_kj_per_mol": -0.7}
{"distance_angstrom": 6.31, "energy_kj_per_mol": -0.3}
{"distance_angstrom": 8.31, "energy_kj_per_mol": -0.1}

**uracil, O=c1cc[nH]c(=O)[nH]1 and carbon dioxide, O=C=O, O···C**

{"distance_angstrom": 2.39, "energy_kj_per_mol": -7.2}
{"distance_angstrom": 2.59, "energy_kj_per_mol": -19.9}
{"distance_angstrom": 2.79, "energy_kj_per_mol": -22.7}
{"distance_angstrom": 2.99, "energy_kj_per_mol": -21.2}
{"distance_angstrom": 3.19, "energy_kj_per_mol": -18.2}
{"distance_angstrom": 3.49, "energy_kj_per_mol": -13.4}
{"distance_angstrom": 3.79, "energy_kj_per_mol": -9.5}
{"distance_angstrom": 4.29, "energy_kj_per_mol": -5.3}
{"distance_angstrom": 4.79, "energy_kj_per_mol": -3.0}
{"distance_angstrom": 5.79, "energy_kj_per_mol": -1.1}
{"distance_angstrom": 6.79, "energy_kj_per_mol": -0.5}
{"distance_angstrom": 8.79, "energy_kj_per_mol": -0.1}

**COCCC#N and methanethiol, CS, N···S**

{"distance_angstrom": 3.26, "energy_kj_per_mol": -18.0}
{"distance_angstrom": 3.46, "energy_kj_per_mol": -22.9}
{"distance_angstrom": 3.66, "energy_kj_per_mol": -24.1}
{"distance_angstrom": 3.86, "energy_kj_per_mol": -23.3}
{"distance_angstrom": 4.06, "energy_kj_per_mol": -21.6}
{"distance_angstrom": 4.36, "energy_kj_per_mol": -18.5}
{"distance_angstrom": 4.66, "energy_kj_per_mol": -15.3}
{"distance_angstrom": 5.16, "energy_kj_per_mol": -10.9}
{"distance_angstrom": 5.66, "energy_kj_per_mol": -7.6}
{"distance_angstrom": 6.66, "energy_kj_per_mol": -3.5}
{"distance_angstrom": 7.66, "energy_kj_per_mol": -1.6}
{"distance_angstrom": 9.66, "energy_kj_per_mol": -0.4}